Conformers of CC(=O)CCOC(=O)OCCCl (calculated, isolated molecules, atoms numbered as in the SMILES, hydrogens last, machine-learned potential, ±0.4 kJ/mol):

conformer: shape | ΔE (kJ/mol)
1: C1-C2-C4-C5 -179°; C2-C4-C5-O6 -175°; C4-C5-O6-C7 -79°; C5-O6-C7-O8 1°; O6-C7-O9-C10 179° | 0.0
2: C1-C2-C4-C5 178°; C2-C4-C5-O6 175°; C4-C5-O6-C7 79°; C5-O6-C7-O8 -1°; O6-C7-O9-C10 -179° | 0.4
3: C1-C2-C4-C5 -160°; C2-C4-C5-O6 70°; C4-C5-O6-C7 -175°; C5-O6-C7-O8 -2°; O6-C7-O9-C10 -180° | 1.5
4: C1-C2-C4-C5 160°; C2-C4-C5-O6 -71°; C4-C5-O6-C7 174°; C5-O6-C7-O8 2°; O6-C7-O9-C10 -180° | 1.8
5: C1-C2-C4-C5 176°; C2-C4-C5-O6 177°; C4-C5-O6-C7 80°; C5-O6-C7-O8 -1°; O6-C7-O9-C10 -179° | 2.1